Calculated conformers (gas phase, atoms numbered as in the SMILES, hydrogens last, machine-learned potential, ±0.004 eV)

**O=C(O)c1cnc(Br)nc1**

{"conformer": "1", "shape": "O1-C2-O3-H11 0°; O1-C2-C4-C5 -179°", "relative_energy_ev": 0.000}
{"conformer": "2", "shape": "O1-C2-O3-H11 173°; O1-C2-C4-C5 162°", "relative_energy_ev": 0.312}

**O=C(O)c1cnc(C2CC2)nc1**

{"conformer": "1", "shape": "O1-C2-O3-H13 0°; O1-C2-C4-C5 179°; N6-C7-C8-C9 146°", "relative_energy_ev": 0.000}
{"conformer": "2", "shape": "O1-C2-O3-H13 0°; O1-C2-C4-C5 179°; N6-C7-C8-C9 -54°", "relative_energy_ev": 0.239}

**O=C(O)c1cnc(CO)nc1**

{"conformer": "1", "shape": "O1-C2-O3-H12 0°; O1-C2-C4-C5 0°; N6-C7-C8-O9 -1°; C7-C8-O9-H16 2°; hydrogen bond O9-H···N6 2.03 Å", "relative_energy_ev": 0.000}
{"conformer": "2", "shape": "O1-C2-O3-H12 0°; O1-C2-C4-C5 0°; N6-C7-C8-O9 90°; C7-C8-O9-H16 -179°", "relative_energy_ev": 0.221}
{"conformer": "3", "shape": "O1-C2-O3-H12 -173°; O1-C2-C4-C5 16°; N6-C7-C8-O9 6°; C7-C8-O9-H16 -9°; hydrogen bond O9-H···N6 2.04 Å", "relative_energy_ev": 0.308}

**O=C(O)c1cnc(S)nc1**

{"conformer": "1", "shape": "O1-C2-O3-H11 0°; O1-C2-C4-C5 180°; N6-C7-S8-H13 -180°", "relative_energy_ev": 0.000}
{"conformer": "2", "shape": "O1-C2-O3-H11 174°; O1-C2-C4-C5 165°; N6-C7-S8-H13 180°", "relative_energy_ev": 0.304}
{"conformer": "3", "shape": "O1-C2-O3-H11 -173°; O1-C2-C4-C5 15°; N6-C7-S8-H13 -180°", "relative_energy_ev": 0.309}